# Computed bond dissociation enthalpies (gas phase, 298.15 K, ±0.4 kcal/mol)

## NC(=O)C=CC=COc1ccccc1

bond  radicals formed                 bond dissociation enthalpy (kcal/mol)
C-C   [CH]=CC(N)=O + [CH]=COc1ccccc1  120.8
C-H   NC(=O)C=CC=COc1cc[c]cc1 + [H]   113.6
C-H   NC(=O)C=CC=COc1[c]cccc1 + [H]   113.0
C-H   NC(=O)C=CC=COc1c[c]ccc1 + [H]   112.8
C-H   NC(=O)C=C[C]=COc1ccccc1 + [H]   112.4
N-H   [NH]C(=O)C=CC=COc1ccccc1 + [H]  111.2
C-H   NC(=O)[C]=CC=COc1ccccc1 + [H]   111.1
C-H   NC(=O)C=CC=[C]Oc1ccccc1 + [H]   109.6
C-H   NC(=O)C=[C]C=COc1ccccc1 + [H]   102.5
C-C   N[C]=O + [CH]=CC=COc1ccccc1     102.0
C-N   [NH2] + O=[C]C=CC=COc1ccccc1    97.4
C-O   [CH]=CC=CC(N)=O + [O]c1ccccc1   81.5
C-O   NC(=O)C=CC=C[O] + [c]1ccccc1    70.2

## NC=CC=CB(O)O

bond  radicals formed         bond dissociation enthalpy (kcal/mol)
B-O   NC=CC=C[B]O + [OH]      147.1
C-B   [CH]=CC=CN + O[B]O      118.3
C-C   [CH]=CN + [CH]=CB(O)O   117.4
O-H   NC=CC=CB([O])O + [H]    115.0
C-H   N[C]=CC=CB(O)O + [H]    108.1
C-H   NC=CC=[C]B(O)O + [H]    104.7
C-N   [NH2] + [CH]=CC=CB(O)O  104.7
C-H   NC=[C]C=CB(O)O + [H]    103.2
C-H   NC=C[C]=CB(O)O + [H]    97.6
N-H   [NH]C=CC=CB(O)O + [H]   82.8

## NC=CC=CC(F)(F)F

bond  radicals formed            bond dissociation enthalpy (kcal/mol)
C-C   [CH]=CN + [CH]=CC(F)(F)F   121.8
C-H   NC=CC=[C]C(F)(F)F + [H]    114.4
C-F   NC=CC=C[C](F)F + [F]       112.8
C-C   [CH]=CC=CN + F[C](F)F      112.1
C-H   N[C]=CC=CC(F)(F)F + [H]    108.1
C-H   NC=[C]C=CC(F)(F)F + [H]    107.2
C-N   [NH2] + [CH]=CC=CC(F)(F)F  105.4
C-H   NC=C[C]=CC(F)(F)F + [H]    100.9
N-H   [NH]C=CC=CC(F)(F)F + [H]   84.2

## NC=CC=CCCl

bond  radicals formed       bond dissociation enthalpy (kcal/mol)
C-C   [CH]=CN + [CH]=CCCl   119.5
C-H   NC=CC=[C]CCl + [H]    109.8
C-H   N[C]=CC=CCCl + [H]    107.6
C-H   NC=[C]C=CCCl + [H]    104.9
C-N   [NH2] + [CH]=CC=CCCl  104.0
C-C   [CH]=CC=CN + [CH2]Cl  100.7
C-H   NC=C[C]=CCCl + [H]    99.4
N-H   [NH]C=CC=CCCl + [H]   82.1
C-H   NC=CC=C[CH]Cl + [H]   77.9
C-Cl  [CH2]C=CC=CN + [Cl]   63.6

## NC=CC=CCO

bond  radicals formed      bond dissociation enthalpy (kcal/mol)
C-C   [CH]=CN + [CH]=CCO   118.7
C-H   NC=CC=[C]CO + [H]    110.4
C-H   N[C]=CC=CCO + [H]    107.5
C-H   NC=[C]C=CCO + [H]    105.7
O-H   NC=CC=CC[O] + [H]    105.7
C-N   [NH2] + [CH]=CC=CCO  103.6
C-H   NC=C[C]=CCO + [H]    99.6
C-C   [CH]=CC=CN + [CH2]O  98.8
N-H   [NH]C=CC=CCO + [H]   81.9
C-H   NC=CC=C[CH]O + [H]   75.5
C-O   [CH2]C=CC=CN + [OH]  73.0

## NC=CC=CCl

bond  radicals formed      bond dissociation enthalpy (kcal/mol)
C-C   [CH]=CN + [CH]=CCl   120.3
C-H   NC=CC=[C]Cl + [H]    110.3
C-H   N[C]=CC=CCl + [H]    107.7
C-H   NC=[C]C=CCl + [H]    105.0
C-N   [NH2] + [CH]=CC=CCl  104.9
C-H   NC=C[C]=CCl + [H]    99.6
C-Cl  [CH]=CC=CN + [Cl]    96.9
N-H   [NH]C=CC=CCl + [H]   82.0

## NC=CC=CF

bond  radicals formed     bond dissociation enthalpy (kcal/mol)
C-F   [CH]=CC=CN + [F]    124.6
C-C   [CH]=CN + [CH]=CF   121.5
C-H   NC=CC=[C]F + [H]    114.2
C-H   N[C]=CC=CF + [H]    107.5
C-H   NC=[C]C=CF + [H]    106.3
C-N   [NH2] + [CH]=CC=CF  103.6
C-H   NC=C[C]=CF + [H]    100.7
N-H   [NH]C=CC=CF + [H]   81.8

## NC=CC=COc1ccccc1

bond  radicals formed             bond dissociation enthalpy (kcal/mol)
C-C   [CH]=CN + [CH]=COc1ccccc1   121.0
C-H   NC=CC=COc1[c]cccc1 + [H]    114.0
C-H   NC=CC=COc1cc[c]cc1 + [H]    113.5
C-H   NC=CC=COc1c[c]ccc1 + [H]    112.6
C-H   NC=CC=[C]Oc1ccccc1 + [H]    109.8
C-H   N[C]=CC=COc1ccccc1 + [H]    107.3
C-H   NC=[C]C=COc1ccccc1 + [H]    104.9
C-N   [NH2] + [CH]=CC=COc1ccccc1  104.0
C-H   NC=C[C]=COc1ccccc1 + [H]    101.4
C-O   [CH]=CC=CN + [O]c1ccccc1    80.3
N-H   [NH]C=CC=COc1ccccc1 + [H]   80.2
C-O   NC=CC=C[O] + [c]1ccccc1     65.0